Reaction energies, computed (gas phase, 298.15 K, from a machine-learned potential, ±0.6 kcal/mol)

| reaction | type | reaction enthalpy (kcal/mol) |
| --- | --- | --- |
| CC(=O)CC(C)CF + chlorine, ClCl ⇌ CC(=O)CC(C)C(F)Cl + hydrogen chloride, Cl | chlorination of a saturated carbon | -31.7 |